Reaction enthalpies from bond strengths, computed (isolated molecules, 298.15 K, bond dissociation enthalpies in kcal/mol, from a machine-learned potential, ±0.5 kcal/mol):

CCC1CCC(=O)C(C)C1 + Cl -> CCC1CCC(=O)C(C)C1Cl + [H][H]
Broken: C-H in CCC1CCC(=O)C(C)C1 98.6, Cl-H in Cl 103.0
Formed: C-Cl in CCC1CCC(=O)C(C)C1Cl 84.3, H-H in [H][H] 104.1
ΔH = 201.6 - 188.4 = 13.2 kcal/mol